**Vibrations (calculated, isolated molecules, harmonic)**

COC(=O)[C@@H]1CC[C@@H]2C[C@H]3OC[C@H]([Si](C)(C)C)[C@@]3(C)[C@@H]21, C16H28O3Si:

Vibrational wavenumbers, cm⁻¹: 34, 49, 59, 75, 94, 109, 118, 140, 146, 155, 160, 168, 172, 182, 193, 205, 220, 227, 237, 261, 275, 295, 314, 326, 339, 351, 388, 422, 476, 488, 560, 603, 622, 648, 666, 681, 683, 696, 706, 729, 752, 765, 777, 790, 797, 823, 859, 862, 871, 878, 893, 915, 916, 935, 958, 964, 979, 1000, 1020, 1035, 1054, 1059, 1078, 1080, 1100, 1124, 1161, 1168, 1174, 1185, 1189, 1215, 1220, 1224, 1226, 1242, 1261, 1264, 1280, 1288, 1290, 1296, 1299, 1305, 1317, 1333, 1343, 1351, 1358, 1370, 1383, 1392, 1395, 1417, 1458, 1461, 1461, 1469, 1472, 1478, 1478, 1482, 1494, 1497, 1503, 1508, 1511, 1522, 1544, 1793, 3005, 3008, 3022, 3024, 3025, 3026, 3027, 3035, 3040, 3048, 3058, 3065, 3065, 3073, 3087, 3094, 3099, 3103, 3106, 3107, 3110, 3114, 3114, 3121, 3126, 3138, 3142, 3171
Zero-point energy: 1099.3 kJ/mol
Entropy at 298.15 K (vibrations below 60 cm^-1 counted as 60): 640.8 J/(mol K)
Rotational constants (GHz): 0.439, 0.284, 0.203

COC(=O)[C@@H]1CC[C@@H]2CC[C@@](CN)(NO)C[C@@H]2C1, C13H24N2O3:

Vibrational wavenumbers, cm⁻¹: 19, 38, 66, 86, 106, 136, 142, 150, 158, 176, 213, 221, 230, 258, 288, 299, 311, 318, 332, 349, 356, 372, 380, 448, 486, 514, 546, 571, 601, 692, 727, 742, 767, 777, 819, 828, 868, 873, 902, 903, 917, 933, 949, 962, 976, 1014, 1016, 1040, 1052, 1062, 1086, 1093, 1100, 1113, 1116, 1149, 1163, 1180, 1185, 1188, 1204, 1222, 1223, 1253, 1264, 1282, 1292, 1303, 1312, 1321, 1336, 1348, 1354, 1357, 1365, 1374, 1378, 1388, 1392, 1406, 1409, 1415, 1420, 1478, 1486, 1488, 1492, 1493, 1496, 1497, 1504, 1509, 1514, 1529, 1662, 1789, 3000, 3007, 3016, 3025, 3026, 3032, 3042, 3045, 3050, 3057, 3064, 3064, 3068, 3078, 3091, 3092, 3098, 3102, 3146, 3177, 3439, 3533, 3618, 3843
Zero-point energy: 984.7 kJ/mol
Entropy at 298.15 K (vibrations below 60 cm^-1 counted as 60): 571.3 J/(mol K)
Rotational constants (GHz): 0.837, 0.204, 0.190

COC(=O)[C@@H]1CC[C@@H]2CC[C@@](CN)(NO)C[C@H]2C1, C13H24N2O3:

Vibrational wavenumbers, cm⁻¹: 24, 34, 59, 100, 117, 129, 142, 160, 176, 198, 208, 225, 258, 275, 297, 322, 344, 350, 367, 379, 402, 431, 446, 491, 506, 528, 545, 563, 593, 619, 644, 753, 779, 815, 831, 843, 855, 856, 886, 912, 928, 947, 961, 979, 985, 1004, 1011, 1042, 1060, 1070, 1085, 1094, 1109, 1120, 1131, 1146, 1160, 1167, 1184, 1186, 1206, 1217, 1228, 1240, 1248, 1256, 1272, 1302, 1311, 1317, 1332, 1334, 1346, 1355, 1365, 1372, 1381, 1391, 1394, 1396, 1408, 1423, 1444, 1478, 1481, 1489, 1492, 1495, 1496, 1500, 1502, 1509, 1520, 1530, 1645, 1782, 2980, 2996, 3006, 3007, 3020, 3024, 3027, 3031, 3038, 3042, 3059, 3064, 3067, 3068, 3070, 3089, 3090, 3109, 3146, 3178, 3487, 3509, 3598, 3721
Zero-point energy: 985.2 kJ/mol
Entropy at 298.15 K (vibrations below 60 cm^-1 counted as 60): 560.3 J/(mol K)
Rotational constants (GHz): 0.800, 0.229, 0.206